## Electron affinities of radicals, calculated (isolated molecules, 298.15 K, ±0.5 kcal/mol)

{"radical": "N#C[CH]c1cccnc1", "anion": "N#C[CH-]c1cccnc1", "electron_affinity_kcal_per_mol": 50.7}